Calculated bond dissociation enthalpies (gas phase, 298.15 K, ±2 kJ/mol)

O=C(O)C(C[N+](=O)[O-])c1ccco1:

bond: radicals formed, bond dissociation enthalpy (kJ/mol)
- C-O: O=[C]C(C[N+](=O)[O-])c1ccco1 + [OH], 461
- C-C: O=[C]O + O=[N+]([O-])C[CH]c1ccco1, 314
- C-C: O=C(O)[CH]c1ccco1 + [CH2][N+](=O)[O-], 283
- C-C: O=C(O)[CH]C[N+](=O)[O-] + [c]1ccco1, 443
- O-H: [O]C(=O)C(C[N+](=O)[O-])c1ccco1 + [H], 465
- C-H: O=C(O)[C](C[N+](=O)[O-])c1ccco1 + [H], 327
- C-H: O=C(O)C([CH][N+](=O)[O-])c1ccco1 + [H], 417
- C-H: O=C(O)C(C[N+](=O)[O-])c1[c]cco1 + [H], 504
- C-H: O=C(O)C(C[N+](=O)[O-])c1c[c]co1 + [H], 503
- C-H: O=C(O)C(C[N+](=O)[O-])c1cc[c]o1 + [H], 504
- C-N: [CH2]C(C(=O)O)c1ccco1 + O=[N+][O-], 260

O=C(O)C(C[SiH3])c1ccncc1:

- C-O: O=[C]C(C[SiH3])c1ccncc1 + [OH], 457
- C-C: O=[C]O + [SiH3]C[CH]c1ccncc1, 322
- C-C: O=C(O)[CH]c1ccncc1 + [CH2][SiH3], 301
- C-Si: [CH2]C(C(=O)O)c1ccncc1 + [SiH3], 363
- C-C: O=C(O)[CH]C[SiH3] + [c]1ccncc1, 382
- O-H: [O]C(=O)C(C[SiH3])c1ccncc1 + [H], 461
- C-H: O=C(O)[C](C[SiH3])c1ccncc1 + [H], 352
- C-H: O=C(O)C([CH][SiH3])c1ccncc1 + [H], 418
- Si-H: O=C(O)C(C[SiH2])c1ccncc1 + [H], 388
- C-H: O=C(O)C(C[SiH3])c1[c]cncc1 + [H], 476
- C-H: O=C(O)C(C[SiH3])c1c[c]ncc1 + [H], 450

O=C(O)C(Cc1ccc(Cl)cc1)C1CO1:

- C-O: O=[C]C(Cc1ccc(Cl)cc1)C1CO1 + [OH], 459
- C-C: O=[C]O + Clc1ccc(C[CH]C2CO2)cc1, 375
- C-C: O=C(O)[CH]C1CO1 + [CH2]c1ccc(Cl)cc1, 293
- C-C: [CH2]C(C(=O)O)C1CO1 + Clc1cc[c]cc1, 441
- C-Cl: O=C(O)C(Cc1cc[c]cc1)C1CO1 + [Cl], 407
- C-C: O=C(O)[CH]Cc1ccc(Cl)cc1 + [CH]1CO1, 373
- O-H: [O]C(=O)C(Cc1ccc(Cl)cc1)C1CO1 + [H], 460
- C-H: O=C(O)[C](Cc1ccc(Cl)cc1)C1CO1 + [H], 374
- C-H: O=C(O)C([CH]c1ccc(Cl)cc1)C1CO1 + [H], 379
- C-H: O=C(O)C(Cc1[c]cc(Cl)cc1)C1CO1 + [H], 474
- C-H: O=C(O)C(Cc1c[c]c(Cl)cc1)C1CO1 + [H], 479
- C-H: O=C(O)C(Cc1ccc(Cl)cc1)[C]1CO1 + [H], 431
- C-H: O=C(O)C(Cc1ccc(Cl)cc1)C1[CH]O1 + [H], 437